## Calculated conformers (isolated molecules, atoms numbered as in the SMILES, hydrogens last, from a machine-learned potential, ±0.4 kJ/mol)

### C=C[C@H](OC/C=C\C(F)(F)F)c1ccc(N)cc1

conformer,shape,energy above the lowest (kJ/mol)
1,C1-C2-C3-O4 1°; C2-C3-O4-C5 169°; C3-O4-C5-C6 -74°; O4-C5-C6-C7 147°; C6-C7-C8-F9 44°,0.0
2,C1-C2-C3-O4 3°; C2-C3-O4-C5 173°; C3-O4-C5-C6 86°; O4-C5-C6-C7 -145°; C6-C7-C8-F9 159°,2.6
3,C1-C2-C3-O4 -123°; C2-C3-O4-C5 171°; C3-O4-C5-C6 179°; O4-C5-C6-C7 -144°; C6-C7-C8-F9 -171°,2.9
4,C1-C2-C3-O4 -123°; C2-C3-O4-C5 172°; C3-O4-C5-C6 -180°; O4-C5-C6-C7 -150°; C6-C7-C8-F9 -42°,3.3

### COC/C=N/C(=O)CCCO

conformer,shape,energy above the lowest (kJ/mol)
1,C1-O2-C3-C4 -70°; O2-C3-C4-N5 135°; C4-N5-C6-O7 67°; N5-C6-C8-C9 153°; C6-C8-C9-C10 -75°,0.0
2,C1-O2-C3-C4 -178°; O2-C3-C4-N5 -152°; C4-N5-C6-O7 -64°; N5-C6-C8-C9 -160°; C6-C8-C9-C10 77°,1.5
3,C1-O2-C3-C4 77°; O2-C3-C4-N5 -1°; C4-N5-C6-O7 -63°; N5-C6-C8-C9 -154°; C6-C8-C9-C10 74°,3.8
4,C1-O2-C3-C4 72°; O2-C3-C4-N5 -141°; C4-N5-C6-O7 45°; N5-C6-C8-C9 -87°; C6-C8-C9-C10 74°; hydrogen bond O11-H···N5 1.99 Å,7.0
5,C1-O2-C3-C4 -176°; O2-C3-C4-N5 -141°; C4-N5-C6-O7 63°; N5-C6-C8-C9 136°; C6-C8-C9-C10 -80°,7.9

### COC/C=N\C(=O)CCCO

conformer,shape,energy above the lowest (kJ/mol)
1,C1-O2-C3-C4 -179°; O2-C3-C4-N5 -160°; C4-N5-C6-O7 -74°; N5-C6-C8-C9 -173°; C6-C8-C9-C10 79°; hydrogen bond O11-H···O7 2.17 Å,0.0
2,C1-O2-C3-C4 75°; O2-C3-C4-N5 -125°; C4-N5-C6-O7 84°; N5-C6-C8-C9 175°; C6-C8-C9-C10 -79°; hydrogen bond O11-H···O7 2.14 Å,3.4
3,C1-O2-C3-C4 -178°; O2-C3-C4-N5 -119°; C4-N5-C6-O7 -61°; N5-C6-C8-C9 -47°; C6-C8-C9-C10 -76°; hydrogen bond O11-H···O2 2.06 Å,3.8
4,C1-O2-C3-C4 176°; O2-C3-C4-N5 -99°; C4-N5-C6-O7 -90°; N5-C6-C8-C9 -173°; C6-C8-C9-C10 80°; hydrogen bond O11-H···O7 2.17 Å,4.1
5,C1-O2-C3-C4 179°; O2-C3-C4-N5 -166°; C4-N5-C6-O7 -83°; N5-C6-C8-C9 -164°; C6-C8-C9-C10 63°,5.9

### C[C@H](CO)C[C@@H]1CO1

conformer,shape,energy above the lowest (kJ/mol)
1,C1-C2-C3-O4 -177°; C2-C3-O4-H15 79°; C1-C2-C5-C6 72°; C2-C5-C6-C7 148°; hydrogen bond O4-H···O8 2.06 Å,0.0
2,C1-C2-C3-O4 -53°; C2-C3-O4-H15 -77°; C1-C2-C5-C6 62°; C2-C5-C6-C7 150°; hydrogen bond O4-H···O8 1.95 Å,4.1
3,C1-C2-C3-O4 175°; C2-C3-O4-H15 -180°; C1-C2-C5-C6 -63°; C2-C5-C6-C7 152°,9.0
4,C1-C2-C3-O4 -69°; C2-C3-O4-H15 175°; C1-C2-C5-C6 179°; C2-C5-C6-C7 136°,9.7
5,C1-C2-C3-O4 63°; C2-C3-O4-H15 -176°; C1-C2-C5-C6 65°; C2-C5-C6-C7 149°,11.8